# Calculated torsional energies (isolated molecules, the rest relaxed at each angle, atoms numbered as in the SMILES, hydrogens last, from a machine-learned potential, ±0.004 eV)

## CC(=O)OC1CCC1

C1-C2-O4-C5 angle (degrees),torsional energy (eV)
-120,0.361
-60,0.463
0,0.291
60,0.463
120,0.361
180,0.000

## CC(=O)/N=C/[N+](=O)[O-]

N4-C5-N6-O7 angle (degrees),torsional energy (eV)
-120,0.034
-60,0.033
0,0.000
60,0.033
120,0.034
180,0.000

## COCC1=NCCO1

C1-O2-C3-C4 angle (degrees),torsional energy (eV)
-120,0.081
-60,0.000
0,0.195
60,0.000
120,0.081
180,0.029